## Heats of reaction (computed, gas phase, 298.15 K, machine-learned potential, ±4 kJ/mol)

reaction	type	ΔH (kJ/mol)	Gibbs energy of reaction (kJ/mol)	log10 K
COC(=O)Cc1cccc(N[N+](=O)[O-])c1 + water (O) = methanol (CO) + O=C(O)Cc1cccc(N[N+](=O)[O-])c1	hydrolysis of the C(=O)-O bond	22	16	-2.7
COC(=O)Cc1cccc(N[N+](=O)[O-])c1 + nitric acid (O[N+](=O)[O-]) = COC(=O)Cc1cc(N[N+](=O)[O-])ccc1[N+](=O)[O-] + water (O)	nitration of the aromatic ring with nitric acid	-117	-109	19.2
COC(=O)c1cccnc1C(C)(C)[Si](C)(C)C + methane (C) = CC(C)[Si](C)(C)C + COC(=O)c1cccnc1C	exchange of groups with methane	-2	-18	3.2
COC(=O)c1cccnc1C(C)(C)[Si](C)(C)C + nitric acid (O[N+](=O)[O-]) = COC(=O)c1c([N+](=O)[O-])ccnc1C(C)(C)[Si](C)(C)C + water (O)	nitration of the aromatic ring with nitric acid	-105	-95	16.7
C=Cc1cccnc1[N+](=O)[O-] + 3 hydrogen ([H][H]) = C=Cc1cccnc1N + 2 water (O)	reduction of the nitro group with hydrogen	-502	-486	85.2
C=Cc1cccnc1[N+](=O)[O-] + 1,3-butadiene (C=CC=C) = O=[N+]([O-])c1ncccc1C1CC=CCC1	Diels-Alder reaction with 1,3-butadiene	-164	-101	17.7